Computed reaction energies (isolated molecules, 298.15 K, from a machine-learned potential, ±0.6 kcal/mol)

reaction                                             ΔH (kcal/mol)  ΔG (kcal/mol)
CC + O=CC1CCN(S)C1 ⇌ CC(=O)C1CCN(S)C1 + C            -9.9           -9.2
COC(C)(O)C1CCN(S)C1 ⇌ CC(=O)C1CCN(S)C1 + CO          7.2            -6.4
CC(O)(O)C1CCN(S)C1 ⇌ CC(=O)C1CCN(S)C1 + O            5.7            -6.6
CC1CCN(S)C1 + CC=O ⇌ CC(=O)C1CCN(S)C1 + C            -9.1           -7.2
O=C(CCl)C1CCN(S)C1 + Cl ⇌ CC(=O)C1CCN(S)C1 + ClCl    24.6           23.8
CC(O)C1CCN(S)C1 ⇌ CC(=O)C1CCN(S)C1 + [H][H]          14.1           4.9
CC(=NO)C1CCN(S)C1 + O ⇌ CC(=O)C1CCN(S)C1 + NO        10.7           8.8
CN=C(C)C1CCN(S)C1 + O ⇌ CC(=O)C1CCN(S)C1 + CN        0.6            -0.9
CC(O)C1CCNC1 ⇌ CC(=O)C1CCNC1 + [H][H]                15.7           5.7
O=C(CCl)C1CCNC1 + Cl ⇌ CC(=O)C1CCNC1 + ClCl          25.4           24.7
CC1CCNC1 + CC=O ⇌ CC(=O)C1CCNC1 + C                  -9.7           -7.7
COC(C)(O)C1CCNC1 ⇌ CC(=O)C1CCNC1 + CO                10.4           -4.0
CC(O)(O)C1CCNC1 ⇌ CC(=O)C1CCNC1 + O                  8.7            -4.3
CC + O=CC1CCNC1 ⇌ CC(=O)C1CCNC1 + C                  -9.7           -8.9
CN=C(C)C1CCNC1 + O ⇌ CC(=O)C1CCNC1 + CN              0.7            -0.5
CC(O)(C#N)C1CCNC1 ⇌ CC(=O)C1CCNC1 + C#N              13.6           1.0
CC(=O)N1CC(F)CC1Cl + Cl ⇌ CC(=O)N1CCC(F)C1 + ClCl    31.1           30.5
CC(=O)N1CC(F)C(Cl)C1 + Cl ⇌ CC(=O)N1CCC(F)C1 + ClCl  26.7           26.1
CC + O=CN1CCC(F)C1 ⇌ CC(=O)N1CCC(F)C1 + C            -8.6           -7.9
CC(=O)N1CCC(N)C1Cl + Cl ⇌ CC(=O)N1CCC(N)C1 + ClCl    34.1           33.4
CC(=O)N1CCC(N)(Cl)C1 + Cl ⇌ CC(=O)N1CCC(N)C1 + ClCl  35.5           34.6
CC + NC1CCN(C=O)C1 ⇌ CC(=O)N1CCC(N)C1 + C            -8.6           -7.8
CC(=O)N1CCC(O)(Cl)C1 + Cl ⇌ CC(=O)N1CCC(O)C1 + ClCl  33.3           32.4
CC(=O)N1CC=CC1 + O ⇌ CC(=O)N1CCC(O)C1                -9.7           1.8
CC(=O)N1CCC(=O)C1 + [H][H] ⇌ CC(=O)N1CCC(O)C1        -15.8          -6.6
CC + O=CN1CCC(O)C1 ⇌ CC(=O)N1CCC(O)C1 + C            -8.6           -7.9
CC(=O)N1CC(O)C(Cl)C1 + Cl ⇌ CC(=O)N1CCC(O)C1 + ClCl  30.0           29.1
CC(=O)N1C=CCC1 + O ⇌ CC(=O)N1CCC(O)C1                -7.9           4.0
CC1CCN(F)C1 + CCC ⇌ CC(C)C1CCN(F)C1 + C              -4.4           -2.4
CC(C)C1CN(F)CC1Cl + Cl ⇌ CC(C)C1CCN(F)C1 + ClCl      29.6           28.8
CC(C)C1CCN(F)C1Cl + Cl ⇌ CC(C)C1CCN(F)C1 + ClCl      30.5           29.5
CC(C)C1CNC(Cl)C1 + Cl ⇌ CC(C)C1CCNC1 + ClCl          37.5           36.6
CC(C)C1CCNC1Cl + Cl ⇌ CC(C)C1CCNC1 + ClCl            37.8           37.2
CC1CCNC1 + CCC ⇌ CC(C)C1CCNC1 + C                    -4.6           -2.3
CC + CCN1CCC(N)C1 ⇌ CC(C)N1CCC(N)C1 + C              -4.6           -3.5
CC(C)N1CCC(N)C1Cl + Cl ⇌ CC(C)N1CCC(N)C1 + ClCl      38.1           37.5
CC(C)N1CC(N)CC1Cl + Cl ⇌ CC(C)N1CCC(N)C1 + ClCl      37.5           36.7
CC(C)N1CC(S)CC1Cl + Cl ⇌ CC(C)N1CCC(S)C1 + ClCl      35.4           34.8
CC + CCN1CCC(S)C1 ⇌ CC(C)N1CCC(S)C1 + C              -4.7           -3.5
CC(C)N1CC(S)C(Cl)C1 + Cl ⇌ CC(C)N1CCC(S)C1 + ClCl    29.7           29.1
CC + CCN1CCCC1 ⇌ CC(C)N1CCCC1 + C                    -4.6           -3.6
CC(C)(Cl)N1CCCC1 + Cl ⇌ CC(C)N1CCCC1 + ClCl          38.2           37.0
CC(CCl)N1CCCC1 + Cl ⇌ CC(C)N1CCCC1 + ClCl            28.0           27.5
CC1CCN(Br)C1Cl + Cl ⇌ CC1CCN(Br)C1 + ClCl            33.2           32.4
CC1CC(Cl)N(Br)C1 + Cl ⇌ CC1CCN(Br)C1 + ClCl          33.3           32.6
CC1CCN(C(N)=O)C1 ⇌ CC1CCN(C#N)C1 + O                 31.2           19.6
CC1CC(Cl)N(C#N)C1 + Cl ⇌ CC1CCN(C#N)C1 + ClCl        32.3           31.9
CC1(Cl)CCN(C#N)C1 + Cl ⇌ CC1CCN(C#N)C1 + ClCl        31.8           30.6